Calculated reaction enthalpies from bond strengths (isolated molecules, 298.15 K, bond dissociation enthalpies in kJ/mol, from a machine-learned potential, ±2 kJ/mol):

CC(=O)CCCC(=O)O + chloromethane, CCl → ethane, CC + O=C(O)CCCC(=O)Cl: ΔH -26.1 kJ/mol
  broken: C-C in CC(=O)CCCC(=O)O 355.3, C-Cl in chloromethane, CCl 349.7
  formed: C-C in ethane, CC 376.5, C-Cl in O=C(O)CCCC(=O)Cl 354.6

CCCS(=O)(=O)NCNC(C)=O + chloromethane, CCl → methane, C + CC(=O)NCNS(=O)(=O)CCCCl: ΔH -16.9 kJ/mol
  broken: H-C in CCCS(=O)(=O)NCNC(C)=O 426.1, C-Cl in chloromethane, CCl 349.7
  formed: H-C in methane, C 438.0, C-Cl in CC(=O)NCNS(=O)(=O)CCCCl 354.7